Heats of reaction, calculated (isolated molecules, 298.15 K, ±3 kJ/mol):

reaction	heat of reaction (kJ/mol)
C[Si](C)(C)C1C=C1C=O + Br (hydrogen bromide) ⇌ C[Si](C)(C)C1CC1(Br)C=O	-184
C[Si](C)(C)C1C=C1C=O + [H][H] (hydrogen) ⇌ C[Si](C)(C)C1C=C1CO	-70
C#Cc1ccc(N(C)C)nn1 + O[N+](=O)[O-] (nitric acid) ⇌ C#Cc1cc([N+](=O)[O-])c(N(C)C)nn1 + O (water)	-92
C#Cc1ccc(N(C)C)nn1 + [H][H] (hydrogen) ⇌ C=Cc1ccc(N(C)C)nn1	-183